Bonds broken and formed (computed, gas phase, 298.15 K, bond dissociation enthalpies in kJ/mol, from a machine-learned potential, ±2 kJ/mol)

NC(=O)CC(=O)c1ccccc1 + Br -> NC(=O)CC(=O)Br + c1ccccc1; broken C-C in NC(=O)CC(=O)c1ccccc1 415.5, Br-H in Br 364.7; formed C-Br in NC(=O)CC(=O)Br 286.9, C-H in c1ccccc1 471.0; ΔH 780.2 - 757.9 = 22.3 kJ/mol

NC(=O)c1cccc(C(=O)CCO)c1 + Br -> OCBr + CC(=O)c1cccc(C(N)=O)c1; broken C-C in NC(=O)c1cccc(C(=O)CCO)c1 349.1, Br-H in Br 364.7; formed C-Br in OCBr 287.5, C-H in CC(=O)c1cccc(C(N)=O)c1 404.4; ΔH 713.8 - 691.9 = 21.9 kJ/mol

NC(=O)c1cccc(C(=O)CCl)c1 + S -> NC(=O)c1cccc(C(=O)CS)c1 + Cl; broken C-Cl in NC(=O)c1cccc(C(=O)CCl)c1 315.2, S-H in S 380.5; formed C-S in NC(=O)c1cccc(C(=O)CS)c1 284.4, Cl-H in Cl 431.1; ΔH 695.7 - 715.5 = -19.8 kJ/mol